Geometry and vibrations (computed, gas phase, Å, at the energy minimum)

CO[C@H]1CN[C@@H]2[C@H](NS(=O)(=O)c3cc(C)[nH]n3)[C@@](O)(Br)C[C@]2(F)C1, C13H20BrFN4O4S:

Vibrational wavenumbers, cm⁻¹: 14, 18, 41, 49, 54, 67, 74, 83, 101, 124, 138, 163, 182, 192, 203, 211, 232, 247, 266, 282, 296, 323, 334, 339, 351, 377, 393, 403, 423, 430, 450, 472, 497, 511, 540, 559, 565, 568, 615, 627, 665, 678, 686, 703, 714, 794, 817, 835, 842, 870, 900, 921, 930, 958, 990, 996, 1003, 1004, 1038, 1062, 1066, 1070, 1090, 1095, 1135, 1141, 1143, 1156, 1162, 1184, 1186, 1189, 1195, 1217, 1219, 1239, 1243, 1271, 1287, 1303, 1308, 1309, 1317, 1333, 1344, 1378, 1382, 1396, 1401, 1404, 1414, 1427, 1428, 1447, 1460, 1461, 1470, 1482, 1494, 1496, 1504, 1510, 1519, 1520, 1533, 1612, 2948, 2975, 2997, 3004, 3045, 3050, 3066, 3088, 3100, 3107, 3117, 3134, 3142, 3152, 3154, 3283, 3490, 3549, 3659, 3765
Zero-point energy: 220.1 kcal/mol
Entropy at 298.15 K (vibrations below 60 cm^-1 counted as 60): 682.9 J/(mol K)
Rotational constants (GHz): 0.192, 0.169, 0.107

44
CO[C@H]1CN[C@@H]2[C@H](NS(=O)(=O)c3cc(C)[nH]n3)[C@@](O)(Br)C[C@]2(F)C1 C13H20BrFN4O4S
H -3.51 0.14 1.73
H -1.88 -4.44 2.17
C -1.03 1.68 0.13
N 0.47 -0.01 1.11
C -0.57 0.21 0.12
H 1.11 2.30 -3.84
C 1.65 2.05 -1.69
O -1.68 2.43 2.38
H -1.10 -3.85 3.66
H 0.61 2.46 1.16
C -0.92 -4.30 2.68
C -2.11 1.76 1.26
H -1.49 1.92 -0.82
H -1.95 0.12 2.58
C -0.40 -2.17 1.81
S 0.80 3.36 -0.87
O -0.16 3.83 -1.80
H -2.51 -2.41 1.32
O -0.02 -3.53 1.93
C -2.44 0.32 1.63
H 3.47 -0.39 -1.65
H -0.62 -1.77 2.81
C 2.85 -0.15 -4.37
F -2.70 -0.50 -0.56
H 1.30 0.47 0.80
O 1.76 4.22 -0.27
H 2.50 0.33 -5.28
H 3.93 -0.24 -4.43
C -1.60 -1.99 0.89
H -1.39 3.31 2.11
H 1.06 -1.89 0.29
C 2.45 0.66 -3.19
N 2.86 0.36 -1.93
N 2.39 1.20 -0.99
Br -3.70 2.69 0.53
H 2.42 -1.15 -4.33
C 1.64 1.76 -3.06
H -0.27 -0.11 -0.89
C 0.79 -1.43 1.25
H -1.39 -2.53 -0.04
H -0.46 -5.28 2.82
C -1.83 -0.54 0.54
H 1.64 -1.54 1.93
N 0.01 2.66 0.37

COc1cc(NC(C)=O)ccc1Cl, C9H10ClNO2:

Vibrational wavenumbers, cm⁻¹: 29, 40, 63, 98, 124, 137, 194, 215, 260, 288, 296, 340, 378, 443, 460, 525, 528, 553, 603, 623, 645, 723, 724, 762, 805, 892, 946, 969, 976, 1030, 1058, 1063, 1106, 1165, 1181, 1207, 1229, 1267, 1290, 1312, 1340, 1404, 1446, 1478, 1493, 1498, 1508, 1515, 1528, 1562, 1644, 1650, 1758, 3032, 3053, 3104, 3127, 3165, 3170, 3180, 3213, 3274, 3638
Zero-point energy: 112.0 kcal/mol
Entropy at 298.15 K (vibrations below 60 cm^-1 counted as 60): 477.5 J/(mol K)
Rotational constants (GHz): 1.397, 0.387, 0.304

23
COc1cc(NC(C)=O)ccc1Cl C9H10ClNO2
O -1.39 -0.51 2.02
C -0.94 -1.57 1.63
C 0.01 0.65 -0.18
C 1.36 1.19 -2.11
H 1.47 -2.13 -1.47
C 1.70 -0.14 -2.24
C 1.20 -1.09 -1.36
H -0.21 3.10 1.02
H -0.74 4.40 -0.07
C -1.20 -2.87 2.34
C 0.35 -0.69 -0.33
C 0.51 1.60 -1.07
Cl 1.98 2.36 -3.22
H -0.65 0.93 0.62
H -1.62 2.85 -0.04
H -0.40 -3.06 3.05
N -0.13 -1.69 0.53
H 0.17 -2.63 0.31
H 2.36 -0.44 -3.05
O 0.22 2.91 -1.00
H -1.26 -3.72 1.66
C -0.64 3.33 0.04
H -2.13 -2.78 2.90